## Electron affinities of radicals (calculated, isolated molecules, 298.15 K, from a machine-learned potential, ±0.5 kcal/mol)

radical: anion; electron affinity (kcal/mol)
- CC(C)CC([NH])CN(C)C: CC(C)CC([NH-])CN(C)C; 23.2
- CC(C)CC([NH])CF: CC(C)CC([NH-])CF; 29.3
- CC(C)CC([NH])C[N+](=O)[O-]: CC(C)CC([NH-])C[N+](=O)[O-]; 38.8
- CC(C)CC([NH])CS(C)(=O)=O: CC(C)CC([NH-])CS(C)(=O)=O; 41.3
- CC(C)CC(N)[CH]S(C)(=O)=O: CC(C)CC(N)[CH-]S(C)(=O)=O; 50.5
- [CH2]S(=O)(=O)CC(N)CC(C)C: [CH2-]S(=O)(=O)CC(N)CC(C)C; 55.4